# Computed proton affinities (isolated molecules, 298.15 K, ±2 kJ/mol)

## O=[N+]([O-])N1CCN(S)CC1

ion formed: atom; proton affinity (kJ/mol)
O=[N+]([O-])N1CC[NH+](S)CC1: N; 855
O=[N+]([O-])[NH+]1CCN(S)CC1: N; 815
O=[N+]([O-])N1CCN([SH2+])CC1: S; 763

## O=[N+]([O-])N1CCN([N+](=O)[O-])CC1

O=[N+]([O-])N1CC[NH+]([N+](=O)[O-])CC1: N; 786

## OCN1CCN(Br)CC1

OC[NH+]1CCN(Br)CC1: N; 926
OCN1CC[NH+](Br)CC1: N; 915

## OCN1CCN(C(F)(F)F)CC1

OC[NH+]1CCN(C(F)(F)F)CC1: N; 917
OCN1CC[NH+](C(F)(F)F)CC1: N; 871

## OCN1CCN(C2CC2)CC1

OCN1CC[NH+](C2CC2)CC1: N; 970
OC[NH+]1CCN(C2CC2)CC1: N; 954

## OCN1CCN(Cc2ccccc2)CC1

OCN1CC[NH+](Cc2ccccc2)CC1: N; 983
OC[NH+]1CCN(Cc2ccccc2)CC1: N; 956

## OCN1CCN(Cl)CC1

OC[NH+]1CCN(Cl)CC1: N; 921
OCN1CC[NH+](Cl)CC1: N; 895